**Computed conformers (gas phase, atoms numbered as in the SMILES, hydrogens last, from a machine-learned potential, ±0.1 kcal/mol)**

CC(=O)O/C=C\C=C\CCO

conformer: shape | energy above the lowest (kcal/mol)
1: C1-C2-O4-C5 179°; C2-O4-C5-C6 179°; C5-C6-C7-C8 179°; C7-C8-C9-C10 13°; C8-C9-C10-O11 66° | 0.00
2: C1-C2-O4-C5 -180°; C2-O4-C5-C6 -179°; C5-C6-C7-C8 179°; C7-C8-C9-C10 116°; C8-C9-C10-O11 176° | 0.12
3: C1-C2-O4-C5 -180°; C2-O4-C5-C6 179°; C5-C6-C7-C8 -179°; C7-C8-C9-C10 111°; C8-C9-C10-O11 62° | 0.20
4: C1-C2-O4-C5 180°; C2-O4-C5-C6 179°; C5-C6-C7-C8 -180°; C7-C8-C9-C10 116°; C8-C9-C10-O11 175° | 0.22
5: C1-C2-O4-C5 -180°; C2-O4-C5-C6 -178°; C5-C6-C7-C8 180°; C7-C8-C9-C10 121°; C8-C9-C10-O11 -65° | 0.65

CC(=O)O/C=C\C=C/CO

1: C1-C2-O4-C5 180°; C2-O4-C5-C6 -179°; C5-C6-C7-C8 -180°; C7-C8-C9-O10 -120°; C8-C9-O10-H20 55° | 0.00
2: C1-C2-O4-C5 179°; C2-O4-C5-C6 179°; C5-C6-C7-C8 177°; C7-C8-C9-O10 55°; C8-C9-O10-H20 48° | 0.93
3: C1-C2-O4-C5 179°; C2-O4-C5-C6 180°; C5-C6-C7-C8 -179°; C7-C8-C9-O10 -134°; C8-C9-O10-H20 -172° | 1.07
4: C1-C2-O4-C5 -179°; C2-O4-C5-C6 175°; C5-C6-C7-C8 -48°; C7-C8-C9-O10 108°; C8-C9-O10-H20 -56° | 1.20

CC(=O)O/C=C\C=C\CO

1: C1-C2-O4-C5 -179°; C2-O4-C5-C6 -179°; C5-C6-C7-C8 -179°; C7-C8-C9-O10 121°; C8-C9-O10-H20 -55° | 0.00
2: C1-C2-O4-C5 -179°; C2-O4-C5-C6 179°; C5-C6-C7-C8 -179°; C7-C8-C9-O10 6°; C8-C9-O10-H20 62° | 0.43
3: C1-C2-O4-C5 178°; C2-O4-C5-C6 176°; C5-C6-C7-C8 -179°; C7-C8-C9-O10 0°; C8-C9-O10-H20 -179° | 0.94
4: C1-C2-O4-C5 180°; C2-O4-C5-C6 177°; C5-C6-C7-C8 -179°; C7-C8-C9-O10 127°; C8-C9-O10-H20 170° | 1.24

CC(=O)O/C=C/C=C/Cl

1: C1-C2-O4-C5 -180°; C2-O4-C5-C6 -179°; C5-C6-C7-C8 -180° | 0.00
2: C1-C2-O4-C5 178°; C2-O4-C5-C6 -179°; C5-C6-C7-C8 39° | 2.85
3: C1-C2-O4-C5 -180°; C2-O4-C5-C6 1°; C5-C6-C7-C8 -180° | 3.10
4: C1-C2-O4-C5 179°; C2-O4-C5-C6 11°; C5-C6-C7-C8 44° | 6.02
5: C1-C2-O4-C5 4°; C2-O4-C5-C6 -155°; C5-C6-C7-C8 -180° | 6.76

CC(=O)O/C=C/C=C\Cl

1: C1-C2-O4-C5 -180°; C2-O4-C5-C6 -180°; C5-C6-C7-C8 -180° | 0.00
2: C1-C2-O4-C5 -180°; C2-O4-C5-C6 -179°; C5-C6-C7-C8 -3° | 3.38
3: C1-C2-O4-C5 178°; C2-O4-C5-C6 -6°; C5-C6-C7-C8 180° | 3.63
4: C1-C2-O4-C5 5°; C2-O4-C5-C6 -153°; C5-C6-C7-C8 180° | 7.02
5: C1-C2-O4-C5 178°; C2-O4-C5-C6 4°; C5-C6-C7-C8 29° | 7.15

CC(=O)O/C=C\C=C/Cl

1: C1-C2-O4-C5 -180°; C2-O4-C5-C6 -180°; C5-C6-C7-C8 -180° | 0.00
2: C1-C2-O4-C5 -179°; C2-O4-C5-C6 -168°; C5-C6-C7-C8 50° | 4.16
3: C1-C2-O4-C5 -4°; C2-O4-C5-C6 162°; C5-C6-C7-C8 -180° | 6.28